**Computed proton affinities (gas phase, 298.15 K, ±0.5 kcal/mol)**

C=CN(C)c1nn[nH]c1N=Nc1cc(Br)c(F)c(C(C)=O)c1CO

ion formed: atom, proton affinity (kcal/mol)
C=CN(C)c1[nH+]n[nH]c1N=Nc1cc(Br)c(F)c(C(C)=O)c1CO: N, 220.5
C=C[NH+](C)c1nn[nH]c1N=Nc1cc(Br)c(F)c(C(C)=O)c1CO: N, 216.7
C=CN(C)c1n[nH+][nH]c1N=Nc1cc(Br)c(F)c(C(C)=O)c1CO: N, 212.2
C=CN(C)c1nn[nH]c1N=Nc1cc(Br)c(F)c(C(C)=[OH+])c1CO: O, 211.3

CN(CO)C(=O)CCO

CN(CO)C(=[OH+])CCO: O, 220.4

COCN=CCC(=O)O

COC[NH+]=CCC(=O)O: N, 225.6
C[OH+]CN=CCC(=O)O: O, 202.7

ClC1CCCCS1

ClC1CCCC[SH+]1: S, 197.1